Enthalpies of homolysis of CCCC(=O)OCO, computed (gas phase, 298.15 K, ±0.5 kcal/mol)

{"bond": "C-C", "radicals_formed": "ethyl radical, [CH2]C + [CH2]C(=O)OCO", "enthalpy_of_homolysis_kcal_per_mol": 85.6}
{"bond": "C-C", "radicals_formed": "methyl radical, [CH3] + [CH2]CC(=O)OCO", "enthalpy_of_homolysis_kcal_per_mol": 89.8}
{"bond": "C-O", "radicals_formed": "CCCC([O])=O + [CH2]O", "enthalpy_of_homolysis_kcal_per_mol": 92.9}
{"bond": "C-H", "radicals_formed": "CC[CH]C(=O)OCO + hydrogen atom, [H]", "enthalpy_of_homolysis_kcal_per_mol": 94.0}
{"bond": "C-C", "radicals_formed": "[CH2]CC + O=[C]OCO", "enthalpy_of_homolysis_kcal_per_mol": 94.8}
{"bond": "C-H", "radicals_formed": "CCCC(=O)O[CH]O + hydrogen atom, [H]", "enthalpy_of_homolysis_kcal_per_mol": 98.0}
{"bond": "C-H", "radicals_formed": "C[CH]CC(=O)OCO + hydrogen atom, [H]", "enthalpy_of_homolysis_kcal_per_mol": 99.1}
{"bond": "C-O", "radicals_formed": "CCC[C]=O + [O]CO", "enthalpy_of_homolysis_kcal_per_mol": 99.2}
{"bond": "C-O", "radicals_formed": "[CH2]OC(=O)CCC + hydroxyl radical, [OH]", "enthalpy_of_homolysis_kcal_per_mol": 100.6}
{"bond": "C-H", "radicals_formed": "[CH2]CCC(=O)OCO + hydrogen atom, [H]", "enthalpy_of_homolysis_kcal_per_mol": 101.6}
{"bond": "O-H", "radicals_formed": "CCCC(=O)OC[O] + hydrogen atom, [H]", "enthalpy_of_homolysis_kcal_per_mol": 107.4}